Computed positions (bohr), relaxed molecules. Atoms in no particular order

atom x y z
C1 -0.197 -2.308 1.948
O2 -3.852 2.828 -2.730
C3 -0.136 0.059 -1.964
H4 -4.519 2.007 -6.607
H5 -0.369 3.206 -4.643
N6 6.768 -2.334 2.624
C7 0.790 0.316 2.632
C8 1.269 1.546 0.071
C9 -1.712 -1.858 -0.483
H10 -2.040 -3.597 -1.528
C11 5.177 -1.066 3.422
O12 2.564 3.384 -0.281
C13 -1.542 1.818 -3.701
H14 -4.784 -0.687 -4.437
H15 1.327 -0.907 -3.064
H16 -0.741 1.413 3.490
C17 3.088 0.481 4.366
H18 2.616 -0.153 6.267
H19 1.394 -3.564 1.566
H20 -3.539 -1.016 -0.026
C21 -3.960 1.141 -4.843
H22 -1.328 -3.151 3.443
H23 3.721 2.437 4.473

SMILES: N#CC[C@@H]1CC[C@@H]([C@H]2CO2)C1=O

atom x y z
H1 5.071 0.417 1.979
C2 1.865 -2.352 -3.559
H3 0.879 -4.709 -0.540
C4 0.730 -2.834 -1.346
C5 -4.918 -2.242 -0.476
C6 -0.680 -0.937 0.205
H7 2.913 -3.830 -4.504
H8 -1.178 1.599 5.818
H9 -6.536 -3.040 0.479
C10 -0.150 2.066 4.104
C11 2.602 3.015 4.347
H12 -1.125 0.734 -0.928
C13 1.665 2.031 -5.912
C14 -4.991 -1.620 -2.917
H15 -6.736 -1.926 -3.924
C16 0.854 -0.140 2.478
O17 -2.965 -2.000 1.167
H18 2.928 5.039 4.250
H19 -1.291 3.344 2.960
C20 3.274 1.416 1.998
H21 3.101 2.512 0.261
H22 1.253 -1.791 3.651
H23 1.587 3.789 -6.876
H24 -3.411 -0.845 -3.945
C25 1.759 0.035 -4.808
H26 3.501 2.271 6.040

SMILES: C#C/C=C\[C@@H](OC=C)C1CCC1

atom x y z
H1 -0.131 3.376 -1.068
H2 -7.642 -1.756 -2.206
H3 -1.129 3.074 2.078
C4 -1.564 -0.316 -0.067
H5 5.194 -2.101 -3.372
H6 2.193 -3.725 1.362
H7 -3.256 1.181 -4.754
C8 -4.820 1.111 -3.445
C9 2.702 -0.346 3.581
H10 -6.254 2.532 -3.743
H11 -0.666 -1.226 -1.690
P12 4.895 1.105 -0.950
O13 4.492 3.414 -2.856
O14 3.847 -1.267 -2.477
C15 1.255 -2.748 2.915
H16 -2.483 -3.872 1.684
C17 -5.650 -1.452 -2.527
H18 -4.635 -3.077 -3.231
H19 6.063 4.299 -3.083
C20 -4.247 0.294 -0.789
C21 2.596 1.656 1.480
H22 3.309 3.436 2.262
C23 -0.118 2.105 0.555
H24 1.279 -4.024 4.534
O25 7.523 0.855 -0.125
H26 -5.357 1.182 0.687
C27 -1.461 -2.146 2.162
H28 -2.446 -1.290 3.770
H29 1.847 0.492 5.266
H30 4.665 -0.770 4.047

SMILES: O=P(O)(O)[C@@H]1CCC[C@@H](C2CC2)C1

atom x y z
H1 7.099 1.476 1.016
H2 -5.598 6.250 2.665
H3 0.374 -8.125 -5.369
C4 -0.939 -8.214 -3.792
C5 -1.354 -5.624 -2.736
H6 -3.552 3.709 6.012
H7 4.754 -2.035 -0.749
H8 -1.044 -1.410 -0.735
H9 -3.608 6.570 -1.554
C10 5.349 2.466 1.389
O11 0.899 -4.570 -2.063
C12 -2.724 5.459 -0.087
C13 -0.466 4.208 -0.576
H14 0.404 4.337 -2.423
O15 -3.353 -4.584 -2.487
C16 0.821 -2.193 -0.999
H17 5.457 4.311 2.254
C18 2.989 -1.063 -0.384
C19 3.116 1.429 0.782
H20 -0.102 -9.414 -2.346
C21 -0.427 2.609 3.678
C22 0.706 2.781 1.304
C23 -3.842 5.281 2.285
H24 -2.735 -8.991 -4.398
H25 0.469 1.492 5.137
C26 -2.689 3.855 4.167

SMILES: C=C(/C=C/OC(C)=O)c1ccccc1